Conformers, computed (isolated molecules, atoms numbered as in the SMILES, hydrogens last, ±0.1 kcal/mol)

**C[C@H]1C[C@H](Cn2nnnc2OC(F)(F)F)[C@H](NN)[C@](Cl)(B(O)O)C1**

conformer: shape | relative energy (kcal/mol)
1: C3-C4-C5-N6 59°; C4-C5-N6-N7 75°; N9-C10-O11-C12 -8°; C10-O11-C12-F13 64°; C4-C16-N17-N18 62°; C1 on C2 equatorial; C5 on C4 axial; N17 on C16 equatorial; Cl20 on C19 equatorial; B21 on C19 axial | 0.00
2: C3-C4-C5-N6 70°; C4-C5-N6-N7 -102°; N9-C10-O11-C12 -1°; C10-O11-C12-F13 -62°; C4-C16-N17-N18 65°; C1 on C2 equatorial; C5 on C4 axial; N17 on C16 equatorial; Cl20 on C19 equatorial; B21 on C19 axial | 3.50
3: C3-C4-C5-N6 -179°; C4-C5-N6-N7 95°; N9-C10-O11-C12 -4°; C10-O11-C12-F13 -179°; C4-C16-N17-N18 -176°; hydrogen bond N17-H···N7 2.26 Å | 5.23
4: C3-C4-C5-N6 170°; C4-C5-N6-N7 -75°; N9-C10-O11-C12 2°; C10-O11-C12-F13 -63°; C4-C16-N17-N18 150°; C1 on C2 axial; C5 on C4 equatorial; N17 on C16 axial; Cl20 on C19 axial; B21 on C19 equatorial | 6.54
5: C3-C4-C5-N6 170°; C4-C5-N6-N7 -71°; N9-C10-O11-C12 -5°; C10-O11-C12-F13 -178°; C4-C16-N17-N18 -64°; C1 on C2 axial; C5 on C4 equatorial; N17 on C16 axial; Cl20 on C19 axial; B21 on C19 equatorial | 6.70

**C[C@H]1C[C@H](Cn2nnnc2OC(F)(F)F)[C@@H](NN)[C@@](Cl)(B(O)O)C1**

1: C3-C4-C5-N6 -65°; C4-C5-N6-N7 -78°; N9-C10-O11-C12 9°; C10-O11-C12-F13 -64°; C4-C16-N17-N18 -178° | 0.00
2: C3-C4-C5-N6 63°; C4-C5-N6-N7 -98°; N9-C10-O11-C12 -3°; C10-O11-C12-F13 -179°; C4-C16-N17-N18 74°; C1 on C2 equatorial; C5 on C4 axial; N17 on C16 axial; Cl20 on C19 axial; B21 on C19 equatorial | 2.31
3: C3-C4-C5-N6 80°; C4-C5-N6-N7 -13°; N9-C10-O11-C12 4°; C10-O11-C12-F13 -63°; C4-C16-N17-N18 -67°; C1 on C2 equatorial; C5 on C4 axial; N17 on C16 axial; Cl20 on C19 axial; B21 on C19 equatorial | 3.10
4: C3-C4-C5-N6 64°; C4-C5-N6-N7 -102°; N9-C10-O11-C12 10°; C10-O11-C12-F13 -64°; C4-C16-N17-N18 -169° | 3.44

**CC(=O)OCC(=O)CCc1ccccc1**

1: C1-C2-O4-C5 174°; C2-O4-C5-C6 -72°; O4-C5-C6-O7 -6°; C5-C6-C8-C9 138°; C6-C8-C9-C10 -67° | 0.00
2: C1-C2-O4-C5 173°; C2-O4-C5-C6 -76°; O4-C5-C6-O7 8°; C5-C6-C8-C9 -105°; C6-C8-C9-C10 68° | 0.05
3: C1-C2-O4-C5 -174°; C2-O4-C5-C6 70°; O4-C5-C6-O7 11°; C5-C6-C8-C9 -175°; C6-C8-C9-C10 -179° | 0.57
4: C1-C2-O4-C5 179°; C2-O4-C5-C6 78°; O4-C5-C6-O7 -175°; C5-C6-C8-C9 162°; C6-C8-C9-C10 -75° | 0.91
5: C1-C2-O4-C5 180°; C2-O4-C5-C6 78°; O4-C5-C6-O7 -175°; C5-C6-C8-C9 175°; C6-C8-C9-C10 -180° | 0.98

**O=S(=O)(NC1CCCC1)c1ncco1**

1: O1-S2-N4-C5 45°; S2-N4-C5-C6 159°; O1-S2-C10-N11 -132° | 0.00
2: O1-S2-N4-C5 44°; S2-N4-C5-C6 152°; O1-S2-C10-N11 -131° | 0.28
3: O1-S2-N4-C5 -165°; S2-N4-C5-C6 -77°; O1-S2-C10-N11 -85° | 0.85

**CO/C=C/N(C)CC(N)=O**

1: C1-O2-C3-C4 4°; C3-C4-N5-C6 139°; C4-N5-C7-C8 -75°; N5-C7-C8-N9 -30°; C7-C8-N9-H21 16° | 0.00
2: C1-O2-C3-C4 3°; C3-C4-N5-C6 5°; C4-N5-C7-C8 151°; N5-C7-C8-N9 -24°; C7-C8-N9-H21 3° | 0.11
3: C1-O2-C3-C4 151°; C3-C4-N5-C6 141°; C4-N5-C7-C8 -74°; N5-C7-C8-N9 -32°; C7-C8-N9-H21 17° | 0.62
4: C1-O2-C3-C4 141°; C3-C4-N5-C6 9°; C4-N5-C7-C8 152°; N5-C7-C8-N9 -26°; C7-C8-N9-H21 -178° | 1.13
5: C1-O2-C3-C4 138°; C3-C4-N5-C6 -1°; C4-N5-C7-C8 76°; N5-C7-C8-N9 -24°; C7-C8-N9-H21 -8° | 1.58

**CSCC(=O)OCNC(C)=O**

1: C1-S2-C3-C4 -71°; S2-C3-C4-O5 87°; C3-C4-O6-C7 175°; C4-O6-C7-N8 69°; O6-C7-N8-C9 92° | 0.00
2: C1-S2-C3-C4 82°; S2-C3-C4-O5 102°; C3-C4-O6-C7 176°; C4-O6-C7-N8 69°; O6-C7-N8-C9 90° | 0.51
3: C1-S2-C3-C4 -83°; S2-C3-C4-O5 -102°; C3-C4-O6-C7 -176°; C4-O6-C7-N8 -69°; O6-C7-N8-C9 -91° | 0.52
4: C1-S2-C3-C4 69°; S2-C3-C4-O5 -10°; C3-C4-O6-C7 179°; C4-O6-C7-N8 -68°; O6-C7-N8-C9 -90° | 1.11
5: C1-S2-C3-C4 180°; S2-C3-C4-O5 -100°; C3-C4-O6-C7 -177°; C4-O6-C7-N8 -68°; O6-C7-N8-C9 -92° | 2.75